**Molecules in contact (calculated, gas phase, best geometry found, against the relaxed molecules far apart, ±0.1 kcal/mol)**

{"pair": "C/N=C/[N+](=O)[O-] with uracil, O=c1cc[nH]c(=O)[nH]1", "interaction_energy_kcal_per_mol": -12.3, "closest_contact": "N···H 2.06 Å"}